# Electron affinities of radicals, calculated (gas phase, 298.15 K, from a machine-learned potential, ±0.03 eV)

radical: anion, electron affinity (eV)
[NH]CCC=CC(=O)Cc1ccccc1: [NH-]CCC=CC(=O)Cc1ccccc1, 1.436
NCCC=CC(=O)[CH]c1ccccc1: NCCC=CC(=O)[CH-]c1ccccc1, 1.992
O=C1OC(C2CC2)C[C]1C(F)(F)F: O=C1OC(C2CC2)C[C-]1C(F)(F)F, 2.696